Enthalpies of isomers (computed, gas phase, 298.15 K, ±1.4 kJ/mol):

**C6H9NO2**

| isomer | ΔH relative to the lowest isomer listed (kJ/mol) |
| --- | --- |
| C=CN(C(=C)C)C(=O)O | 0 |
| C=CCN(C=C)C(=O)O | 12 |
| CC#CN(CC)C(=O)O | 73 |

**C11H12N2S**

| isomer | ΔH relative to the lowest isomer listed (kJ/mol) |
| --- | --- |
| C/N=C(\CSC)c1ccc(C#N)cc1 | 0 |
| C/N=C(/CSC)c1ccc(C#N)cc1 | 0 |